Computed reaction thermochemistry (gas phase, 298.15 K, ±0.5 to 1 kcal/mol)

| reaction | reaction enthalpy (kcal/mol) |
| --- | --- |
| CSC(O)CC(C)=O + water (O) = CSC(O)CC(C)(O)O | -6.4 |
| CSC(O)CC(C)=O + chlorine (ClCl) = CSC(O)C(Cl)C(C)=O + hydrogen chloride (Cl) | -26.5 |
| CSC(O)CC(C)=O = CSC(=O)CC(C)=O + hydrogen ([H][H]) | 9.7 |
| CSC(O)CC(C)=O + hydrogen ([H][H]) = CSC(O)CC(C)O | -14.4 |
| CS(=O)(=O)CNS(=O)(=O)c1cccc(F)c1 + chlorine (ClCl) = O=S(=O)(CCl)CNS(=O)(=O)c1cccc(F)c1 + hydrogen chloride (Cl) | -22.6 |
| CS(=O)(=O)CNS(=O)(=O)c1cccc(F)c1 + nitric acid (O[N+](=O)[O-]) = CS(=O)(=O)CNS(=O)(=O)c1ccc([N+](=O)[O-])c(F)c1 + water (O) | -20.8 |
| CS(=O)(=O)CNS(=O)(=O)c1cccc(F)c1 + chlorine (ClCl) = CS(=O)(=O)CNS(=O)(=O)c1ccc(Cl)c(F)c1 + hydrogen chloride (Cl) | -26.0 |
| CS(=O)(=O)CNS(=O)(=O)c1cccc(F)c1 + chlorine (ClCl) = CS(=O)(=O)C(Cl)NS(=O)(=O)c1cccc(F)c1 + hydrogen chloride (Cl) | -26.2 |
| CN(C)N1CCC(S)C1 + chlorine (ClCl) = CN(C)N1CCC(S)(Cl)C1 + hydrogen chloride (Cl) | -28.9 |
| CN(C)N1CCC(S)C1 + chlorine (ClCl) = CN(C)N1CC(S)C(Cl)C1 + hydrogen chloride (Cl) | -29.3 |
| CCCC(=N)OCOC(F)(F)F + chlorine (ClCl) = N=C(CCCCl)OCOC(F)(F)F + hydrogen chloride (Cl) | -29.2 |
| CCCC(=N)OCOC(F)(F)F + methane (C) = ethane (CC) + CCC(=N)OCOC(F)(F)F | 2.6 |
| CCCC(=N)OCOC(F)(F)F + chlorine (ClCl) = CCCC(=N)OC(Cl)OC(F)(F)F + hydrogen chloride (Cl) | -27.8 |
| CCCC(=N)OCOC(F)(F)F + hydrogen ([H][H]) = CCCC(N)OCOC(F)(F)F | -15.4 |
| C=CCOc1cccc(Cc2ccccc2)c1 + 1,3-butadiene (C=CC=C) = C1=CCC(COc2cccc(Cc3ccccc3)c2)CC1 | -40.8 |
| C=CCOc1cccc(Cc2ccccc2)c1 + chlorine (ClCl) = C=CCOc1cccc(C(Cl)c2ccccc2)c1 + hydrogen chloride (Cl) | -27.6 |
| C=CCOc1cccc(Cc2ccccc2)c1 + hydrogen chloride (Cl) = ClCCCOc1cccc(Cc2ccccc2)c1 | -15.7 |
| C=CCOc1cccc(Cc2ccccc2)c1 + methane (C) = C=CCOc1cccc(C)c1 + toluene (Cc1ccccc1) | 3.5 |
| C=CC1CC(OC(C)=O)CCC1=O + chlorine (ClCl) = C=CC1C(=O)CCC(OC(C)=O)C1Cl + hydrogen chloride (Cl) | -27.7 |
| C=CC1CC(OC(C)=O)CCC1=O + hydroxylamine (NO) = C=CC1CC(OC(C)=O)CCC1=NO + water (O) | -10.9 |
| C=CC1CC(OC(C)=O)CCC1=O + chlorine (ClCl) = C=CC1CC(Cl)(OC(C)=O)CCC1=O + hydrogen chloride (Cl) | -28.8 |
| C=CC1CC(OC(C)=O)CCC1=O + hydrogen chloride (Cl) = CC(=O)OC1CCC(=O)C(C(C)Cl)C1 | -18.0 |
| C=CCC(CN)=NO + methane (C) = C=CCC(C)=NO + methylamine (CN) | 3.8 |
| C=CCC(CN)=NO + methane (C) = 1-butene (C=CCC) + NCC=NO | 7.6 |
| C=CCC(CN)=NO + hydrogen bromide (Br) = CC(Br)CC(CN)=NO | -19.6 |
| C=CCC(CN)=NO + hydrogen bromide (Br) = NCC(CCCBr)=NO | -17.3 |
| CS(=O)(=O)CC(=O)CN + chlorine (ClCl) = NCC(=O)CS(=O)(=O)CCl + hydrogen chloride (Cl) | -22.4 |
| CS(=O)(=O)CC(=O)CN + hydrogen cyanide (C#N) = CS(=O)(=O)CC(O)(C#N)CN | -13.1 |
| CS(=O)(=O)CC(=O)CN + water (O) = CS(=O)(=O)CC(O)(O)CN | -11.5 |
| CS(=O)(=O)CC(=O)CN + methane (C) = CC(=O)CS(C)(=O)=O + methylamine (CN) | 5.0 |
| CC(=O)ONC[Si](C)(C)C + chlorine (ClCl) = C[Si](C)(C)CNOC(=O)CCl + hydrogen chloride (Cl) | -22.5 |
| CC(=O)ONC[Si](C)(C)C + methane (C) = ethane (CC) + C[Si](C)(C)CNOC=O | 10.2 |
| CC(Br)CCBr + ammonia (N) = CC(N)CCBr + hydrogen bromide (Br) | 5.3 |
| CC(Br)CCBr + ammonia (N) = CC(Br)CCN + hydrogen bromide (Br) | 5.6 |
| CC(Br)CCBr + chlorine (ClCl) = CC(Br)C(Cl)CBr + hydrogen chloride (Cl) | -28.2 |
| CC(Br)CCBr + chlorine (ClCl) = CC(Cl)(Br)CCBr + hydrogen chloride (Cl) | -26.7 |
| C#CCc1cccc(C)c1 + chlorine (ClCl) = C#CCc1cccc(CCl)c1 + hydrogen chloride (Cl) | -27.3 |
| C#CCc1cccc(C)c1 + chlorine (ClCl) = C#CCc1cc(C)cc(Cl)c1 + hydrogen chloride (Cl) | -29.6 |
| C#CCc1cccc(C)c1 + nitric acid (O[N+](=O)[O-]) = C#CCc1cc(C)cc([N+](=O)[O-])c1 + water (O) | -30.8 |
| C#CCc1cccc(C)c1 + chlorine (ClCl) = C#CC(Cl)c1cccc(C)c1 + hydrogen chloride (Cl) | -26.4 |